## Conformers, calculated (isolated molecules, atoms numbered as in the SMILES, hydrogens last, ±0.4 kJ/mol)

### CO[C@@H]1CCC[C@@H](S)C1

{"conformer": "1", "shape": "C1-O2-C3-C4 -168°; C6-C7-S8-H21 64°; O2 on C3 axial; S8 on C7 equatorial", "delta_e_kj_per_mol": 0.0}
{"conformer": "2", "shape": "C1-O2-C3-C4 -70°; C6-C7-S8-H21 62°; O2 on C3 axial; S8 on C7 equatorial", "delta_e_kj_per_mol": 0.2}
{"conformer": "3", "shape": "C1-O2-C3-C4 -165°; C6-C7-S8-H21 179°; O2 on C3 axial; S8 on C7 equatorial", "delta_e_kj_per_mol": 2.1}
{"conformer": "4", "shape": "C1-O2-C3-C4 -77°; C6-C7-S8-H21 -63°; O2 on C3 equatorial; S8 on C7 axial", "delta_e_kj_per_mol": 5.8}
{"conformer": "5", "shape": "C1-O2-C3-C4 -76°; C6-C7-S8-H21 -176°; O2 on C3 equatorial; S8 on C7 axial", "delta_e_kj_per_mol": 6.0}

### COO[C@@H]1CCC[C@@H](CN)C1

{"conformer": "1", "shape": "C1-O2-O3-C4 125°; O2-O3-C4-C5 -173°; C7-C8-C9-N10 -62°; C8-C9-N10-H25 178°; O3 on C4 equatorial; C9 on C8 axial", "delta_e_kj_per_mol": 0.0}
{"conformer": "2", "shape": "C1-O2-O3-C4 -126°; O2-O3-C4-C5 -169°; C7-C8-C9-N10 -172°; C8-C9-N10-H25 69°; O3 on C4 equatorial; C9 on C8 axial", "delta_e_kj_per_mol": 1.3}
{"conformer": "3", "shape": "C1-O2-O3-C4 -134°; O2-O3-C4-C5 65°; C7-C8-C9-N10 -175°; C8-C9-N10-H25 56°; O3 on C4 axial; C9 on C8 equatorial", "delta_e_kj_per_mol": 7.8}
{"conformer": "4", "shape": "C1-O2-O3-C4 123°; O2-O3-C4-C5 -171°; C7-C8-C9-N10 68°; C8-C9-N10-H25 77°; O3 on C4 equatorial; C9 on C8 axial", "delta_e_kj_per_mol": 9.7}
{"conformer": "5", "shape": "C1-O2-O3-C4 -131°; O2-O3-C4-C5 63°; C7-C8-C9-N10 66°; C8-C9-N10-H25 164°; O3 on C4 equatorial; C9 on C8 axial", "delta_e_kj_per_mol": 12.3}

### COO[C@@H]1CCC[C@H](O)C1

{"conformer": "1", "shape": "C1-O2-O3-C4 124°; O2-O3-C4-C5 -172°; C7-C8-O9-H22 -85°; O3 on C4 axial; O9 on C8 axial; hydrogen bond O9-H···O3 2.04 Å", "delta_e_kj_per_mol": 0.0}
{"conformer": "2", "shape": "C1-O2-O3-C4 -155°; O2-O3-C4-C5 -166°; C7-C8-O9-H22 -79°; O3 on C4 axial; O9 on C8 axial; hydrogen bond O9-H···O3 2.05 Å", "delta_e_kj_per_mol": 0.0}
{"conformer": "3", "shape": "C1-O2-O3-C4 -131°; O2-O3-C4-C5 -170°; C7-C8-O9-H22 -178°; O3 on C4 equatorial; O9 on C8 equatorial", "delta_e_kj_per_mol": 4.1}
{"conformer": "4", "shape": "C1-O2-O3-C4 131°; O2-O3-C4-C5 -69°; C7-C8-O9-H22 57°; O3 on C4 equatorial; O9 on C8 equatorial", "delta_e_kj_per_mol": 4.4}
{"conformer": "5", "shape": "C1-O2-O3-C4 130°; O2-O3-C4-C5 -69°; C7-C8-O9-H22 -62°; O3 on C4 equatorial; O9 on C8 equatorial", "delta_e_kj_per_mol": 4.9}

### COOC1CCCCC1

{"conformer": "1", "shape": "C1-O2-O3-C4 -130°; O2-O3-C4-C5 69°; O3 on C4 equatorial", "delta_e_kj_per_mol": 0.0}
{"conformer": "2", "shape": "C1-O2-O3-C4 -132°; O2-O3-C4-C5 70°; O3 on C4 axial", "delta_e_kj_per_mol": 1.7}
{"conformer": "3", "shape": "C1-O2-O3-C4 -131°; O2-O3-C4-C5 -62°; O3 on C4 equatorial", "delta_e_kj_per_mol": 3.7}
{"conformer": "4", "shape": "C1-O2-O3-C4 134°; O2-O3-C4-C5 -66°; O3 on C4 axial", "delta_e_kj_per_mol": 15.1}
{"conformer": "5", "shape": "C1-O2-O3-C4 -158°; O2-O3-C4-C5 63°", "delta_e_kj_per_mol": 23.2}